Conformers (calculated, gas phase, atoms numbered as in the SMILES, hydrogens last, machine-learned potential, ±0.1 kcal/mol):

CN(C)[C@H]1C(=O)N[C@H]1C#N

conformer: shape, energy above the lowest (kcal/mol)
1: C1-N2-C4-C5 64°, 0.00
2: C1-N2-C4-C5 -42°, 0.35

OCC[C@H]1CCC=C1Oc1ccccc1

1: H16-O1-C2-C3 -64°; O1-C2-C3-C4 74°; C2-C3-C4-C5 175°; C7-C8-O9-C10 2°; C8-O9-C10-C11 -89°, 0.00
2: H16-O1-C2-C3 77°; O1-C2-C3-C4 -53°; C2-C3-C4-C5 -163°; C7-C8-O9-C10 -2°; C8-O9-C10-C11 103°, 0.08
3: H16-O1-C2-C3 90°; O1-C2-C3-C4 -61°; C2-C3-C4-C5 -179°; C7-C8-O9-C10 -135°; C8-O9-C10-C11 -150°, 0.69
4: H16-O1-C2-C3 62°; O1-C2-C3-C4 60°; C2-C3-C4-C5 66°; C7-C8-O9-C10 -3°; C8-O9-C10-C11 -78°, 1.25
5: H16-O1-C2-C3 -180°; O1-C2-C3-C4 60°; C2-C3-C4-C5 62°; C7-C8-O9-C10 1°; C8-O9-C10-C11 89°, 1.33

C=C[C@H](Br)N/C=C\C1CCC1

1: C1-C2-C3-Br4 134°; C2-C3-N5-C6 -169°; C3-N5-C6-C7 -155°; C6-C7-C8-C9 -170°, 0.00
2: C1-C2-C3-Br4 140°; C2-C3-N5-C6 62°; C3-N5-C6-C7 164°; C6-C7-C8-C9 -74°, 0.46
3: C1-C2-C3-Br4 2°; C2-C3-N5-C6 -167°; C3-N5-C6-C7 -154°; C6-C7-C8-C9 -170°, 0.65
4: C1-C2-C3-Br4 139°; C2-C3-N5-C6 63°; C3-N5-C6-C7 161°; C6-C7-C8-C9 175°, 0.72
5: C1-C2-C3-Br4 -7°; C2-C3-N5-C6 56°; C3-N5-C6-C7 159°; C6-C7-C8-C9 -73°, 1.01

CCBCP(C)C

1: C1-C2-B3-C4 -3°; C2-B3-C4-P5 -102°; B3-C4-P5-C6 -73°, 0.00
2: C1-C2-B3-C4 -2°; C2-B3-C4-P5 -110°; B3-C4-P5-C6 173°, 0.05
3: C1-C2-B3-C4 -154°; C2-B3-C4-P5 93°; B3-C4-P5-C6 176°, 0.25
4: C1-C2-B3-C4 155°; C2-B3-C4-P5 -108°; B3-C4-P5-C6 67°, 0.27
5: C1-C2-B3-C4 160°; C2-B3-C4-P5 -91°; B3-C4-P5-C6 -176°, 0.29

CSc1nc(C[C@]2(N)CCc3ccc(C#N)cc3N2B(O)O)n[nH]1

1: C1-S2-C3-N4 5°; N4-C5-C6-C7 145°; C5-C6-C7-N8 67°; C6-C7-N8-H30 -57°; C18-N19-B20-O21 -4°; hydrogen bond N8-H···N23 2.15 Å; hydrogen bond O22-H···N8 1.81 Å, 0.00
2: C1-S2-C3-N4 11°; N4-C5-C6-C7 -70°; C5-C6-C7-N8 -169°; C6-C7-N8-H30 -173°; C18-N19-B20-O21 -164°; hydrogen bond N8-H···O21 2.07 Å, 0.01
3: C1-S2-C3-N4 3°; N4-C5-C6-C7 -63°; C5-C6-C7-N8 68°; C6-C7-N8-H30 61°; C18-N19-B20-O21 -173°; hydrogen bond N8-H···O21 2.08 Å, 6.62
4: C1-S2-C3-N4 -3°; N4-C5-C6-C7 -88°; C5-C6-C7-N8 -66°; C6-C7-N8-H30 -72°; C18-N19-B20-O21 -142°, 8.14
5: C1-S2-C3-N4 4°; N4-C5-C6-C7 -98°; C5-C6-C7-N8 55°; C6-C7-N8-H30 180°; C18-N19-B20-O21 -172°; hydrogen bond N8-H···O21 2.13 Å, 8.51

C=COCCF

1: C1-C2-O3-C4 0°; C2-O3-C4-C5 180°; O3-C4-C5-F6 180°, 0.00
2: C1-C2-O3-C4 0°; C2-O3-C4-C5 -80°; O3-C4-C5-F6 -71°, 0.96
3: C1-C2-O3-C4 9°; C2-O3-C4-C5 -94°; O3-C4-C5-F6 76°, 1.63
4: C1-C2-O3-C4 174°; C2-O3-C4-C5 -84°; O3-C4-C5-F6 71°, 1.67
5: C1-C2-O3-C4 -166°; C2-O3-C4-C5 -171°; O3-C4-C5-F6 71°, 2.04